Relaxed molecules: calculated positions (pm); atoms in no particular order

atom x y z
H1 17.1 111.7 -258.6
H2 -138.5 32.4 -221.5
C3 195.9 49.5 173.7
O4 -56.1 19.6 246.3
H5 233.7 48.6 275.5
H6 190.0 -52.1 135.3
H7 55.3 203.8 -36.3
C8 -30.1 22.1 -218.2
H9 -204.5 -59.4 104.5
H10 -57.5 -205.2 -95.7
F11 5.3 -83.9 -300.7
C12 -5.0 122.0 3.8
H13 -7.8 -164.8 68.3
S14 31.3 120.8 181.1
C15 15.6 -6.2 -76.5
N16 -198.8 -92.1 8.7
H17 -109.7 152.5 -0.1
C18 -60.0 -127.0 -19.9
H19 259.4 111.7 110.8
H20 -257.6 -173.8 1.3
H21 122.1 -30.1 -81.1

Bonds of each atom but hydrogen, with their lengths:
C3: H5 108.6, H6 108.8, S14 179.5, H19 108.9
O4: S14 148.8
C8: H1 109.0, H2 108.9, F11 138.9, C15 151.6
F11: C8 138.9
C12: H7 109.2, S14 181.0, C15 152.7, H17 109.1
S14: C3 179.5, O4 148.8, C12 181.0
C15: C8 151.6, C12 152.7, C18 153.3, H21 109.2
N16: H9 101.4, C18 146.0, H20 100.9
C18: H10 108.9, H13 109.2, C15 153.3, N16 146.0

Double bond: O4=S14

SMILES: C[S@](=O)C[C@@H](CN)CF

Atoms in the order of the SMILES: C3, S14, O4, C12, C15, C18, N16, C8, F11

atom x y z
O1 43.9 244.0 -255.0
H2 -86.7 -188.5 485.7
C3 135.2 27.0 -292.1
C4 -76.8 109.6 -411.0
H5 -27.8 221.0 376.8
H6 153.4 -28.8 -383.6
C7 -31.3 116.9 348.3
O8 -27.7 -224.5 16.6
C9 8.1 -99.4 41.6
C10 -43.7 -152.2 277.9
C11 -58.2 19.8 444.0
H12 -36.0 102.9 -512.0
H13 -7.5 -240.1 -79.5
C14 62.4 -19.7 -55.4
Cl15 -84.4 67.4 608.0
H16 -121.0 12.5 -388.2
O17 46.2 -183.7 -223.5
C18 78.8 -69.0 -189.2
H19 -48.9 -256.3 249.9
C20 -9.8 78.3 217.0
C21 -15.1 -56.4 180.4
H22 -151.8 187.8 -406.8
C23 -65.0 -114.7 409.8
H24 9.2 154.4 142.7
H25 227.1 71.4 -254.5
C26 34.6 139.2 -314.8
H27 92.7 81.2 -33.2

Bonds of each atom but hydrogen, with their lengths:
O1: C26 121.0
C3: H6 108.7, C18 151.6, H25 108.8, C26 152.4
C4: H12 109.1, H16 109.1, H22 108.4, C26 150.1
C7: H5 108.0, C11 139.0, C20 138.5
O8: C9 132.5, H13 99.4
C9: O8 132.5, C14 136.8, C21 147.1
C10: H19 107.9, C21 139.6, C23 138.8
C11: C7 139.0, Cl15 172.8, C23 138.9
C14: C9 136.8, C18 143.5, H27 107.7
Cl15: C11 172.8
O17: C18 124.1
C18: C3 151.6, C14 143.5, O17 124.1
C20: C7 138.5, C21 139.7, H24 108.0
C21: C9 147.1, C10 139.6, C20 139.7
C23: H2 108.1, C10 138.8, C11 138.9
C26: O1 121.0, C3 152.4, C4 150.1

Double bonds: O1=C26, C9=C14, O17=C18
Aromatic bonds: C7:C11, C7:C20, C10:C21, C10:C23, C11:C23, C20:C21

SMILES: CC(=O)CC(=O)/C=C(\O)c1ccc(Cl)cc1

Atoms in the order of the SMILES: C4, C26, O1, C3, C18, O17, C14, C9, O8, C21, C10, C23, C11, Cl15, C7, C20

atom x y z
C1 -80.3 -28.4 238.4
S2 -72.7 -59.0 401.5
H3 157.5 -187.5 -9.6
H4 111.9 -68.3 210.2
C5 3.3 126.3 -172.7
N6 31.4 -33.5 161.0
C7 43.0 -9.2 22.4
H8 -278.9 -7.8 231.3
H9 -39.6 214.8 -217.5
C10 -11.7 104.9 -36.2
C11 75.2 36.5 -250.8
C12 132.2 -75.7 -191.6
N13 -196.0 3.6 176.0
H14 188.7 -145.8 -251.2
H15 -203.7 -3.2 76.0
H16 87.5 54.2 -356.6
H17 -63.6 177.0 25.3
C18 115.3 -99.3 -55.7

Bonds of each atom but hydrogen, with their lengths:
C1: S2 166.1, N6 136.0, N13 135.3
S2: C1 166.1
C5: H9 108.1, C10 139.0, C11 139.0
N6: C1 136.0, H4 100.6, C7 141.2
C7: N6 141.2, C10 139.4, C18 139.4
C10: C5 139.0, C7 139.4, H17 108.0
C11: C5 139.0, C12 139.1, H16 108.0
C12: C11 139.1, H14 108.0, C18 139.0
N13: C1 135.3, H8 100.3, H15 100.5
C18: H3 108.1, C7 139.4, C12 139.0

Double bond: C1=S2
Aromatic bonds: C5:C10, C5:C11, C7:C10, C7:C18, C11:C12, C12:C18

SMILES: NC(=S)Nc1ccccc1

Atoms in the order of the SMILES: N13, C1, S2, N6, C7, C10, C5, C11, C12, C18